Calculated conformers (gas phase, atoms numbered as in the SMILES, hydrogens last, machine-learned potential, ±0.004 eV)

CS(=O)(=O)[C@@H]1[C@@H](C(F)(F)F)[C@@]1(F)C(F)F

conformer: shape, energy above the lowest (eV)
1: C1-S2-C5-C6 131°; C5-C6-C7-F8 -90°; C6-C11-C13-F14 -87°, 0.000
2: C1-S2-C5-C6 134°; C5-C6-C7-F8 -84°; C6-C11-C13-F14 69°, 0.074
3: C1-S2-C5-C6 -96°; C5-C6-C7-F8 35°; C6-C11-C13-F14 64°, 0.097
4: C1-S2-C5-C6 -95°; C5-C6-C7-F8 123°; C6-C11-C13-F14 156°, 0.114
5: C1-S2-C5-C6 19°; C5-C6-C7-F8 32°; C6-C11-C13-F14 61°, 0.195

CS(=O)(=O)[C@@H]1[C@@H](C(F)(F)F)[C@]1(F)C(F)F

1: C1-S2-C5-C6 150°; C5-C6-C7-F8 26°; C6-C11-C13-F14 90°, 0.000
2: C1-S2-C5-C6 -84°; C5-C6-C7-F8 27°; C6-C11-C13-F14 84°, 0.055
3: C1-S2-C5-C6 151°; C5-C6-C7-F8 26°; C6-C11-C13-F14 -131°, 0.135
4: C1-S2-C5-C6 -13°; C5-C6-C7-F8 -93°; C6-C11-C13-F14 93°, 0.168

CS(=O)(=O)[C@@H]1[C@H](C(F)(F)F)[C@@]1(F)C(F)F

1: C1-S2-C5-C6 81°; C5-C6-C7-F8 -153°; C6-C11-C13-F14 149°, 0.000
2: C1-S2-C5-C6 138°; C5-C6-C7-F8 -65°; C6-C11-C13-F14 148°, 0.014
3: C1-S2-C5-C6 -87°; C5-C6-C7-F8 57°; C6-C11-C13-F14 -77°, 0.032
4: C1-S2-C5-C6 -86°; C5-C6-C7-F8 60°; C6-C11-C13-F14 147°, 0.056
5: C1-S2-C5-C6 81°; C5-C6-C7-F8 88°; C6-C11-C13-F14 -85°, 0.084